Reaction enthalpies from bond strengths (computed, isolated molecules, 298.15 K, bond dissociation enthalpies in kcal/mol, ±0.6 kcal/mol)

CC(=O)ON1CCOC(CO)C1 + chloromethane, CCl → CC(=O)ON1CCOC(C(C)O)C1 + hydrogen chloride, Cl: ΔH -11.4 kcal/mol
  broken: C-H in CC(=O)ON1CCOC(CO)C1 97.3, C-Cl in chloromethane, CCl 83.6
  formed: C-C in CC(=O)ON1CCOC(C(C)O)C1 89.3, H-Cl in hydrogen chloride, Cl 103.0

CC(=O)ON1CCOC(F)C1 + bromine, BrBr → CC(=O)OBr + FC1CN(Br)CCO1: ΔH 11.8 kcal/mol
  broken: O-N in CC(=O)ON1CCOC(F)C1 53.6, Br-Br in bromine, BrBr 46.0
  formed: O-Br in CC(=O)OBr 42.5, N-Br in FC1CN(Br)CCO1 45.3

CC(=O)ON1CCOC(c2ccccc2)C1 + methane, C → CC(=O)ON1CCOC(C)C1 + benzene, c1ccccc1: ΔH 3.7 kcal/mol
  broken: C-C in CC(=O)ON1CCOC(c2ccccc2)C1 101.6, C-H in methane, C 104.7
  formed: C-C in CC(=O)ON1CCOC(C)C1 90.0, C-H in benzene, c1ccccc1 112.6